Calculated torsional energies (isolated molecules, the rest relaxed at each angle, atoms numbered as in the SMILES, hydrogens last, ±0.4 kJ/mol)

**C1CO[C@@H](C2CC2)C1**

O3-C4-C5-C6 angle (degrees)  energy (kJ/mol)
-120                         8.5
-60                          5.8
0                            10.2
60                           7.4
120                          13.3
180                          7.4

**C=C[C@@H]1C[C@@H]1C(F)(F)F**

C4-C5-C6-F7 angle (degrees)  energy (kJ/mol)
-120                         4.7
-60                          7.2
0                            4.3
60                           7.3
120                          4.3
180                          6.8

**CO[C@@H](C)Cl**

C1-O2-C3-C4 angle (degrees)  energy (kJ/mol)
-120                         29.7
-60                          8.6
0                            30.3
60                           23.4
120                          17.8
180                          0.5

**C=C(Cl)/C=C/c1cccs1**

C4-C5-C6-C7 angle (degrees)  energy (kJ/mol)
-120                         13.3
-60                          12.9
0                            4.4
60                           12.9
120                          13.3
180                          0.0

**C[C@@H](F)c1ccncc1**

C1-C2-C4-C5 angle (degrees)  energy (kJ/mol)
-120                         0.8
-60                          2.9
0                            6.1
60                           0.8
120                          3.0
180                          6.1